Enthalpies of isomers (calculated, gas phase, 298.15 K, machine-learned potential, ±0.2 kcal/mol)

C6H13FO3:

isomer	enthalpy above the lowest of these (kcal/mol)
OCCC[C@H](O)[C@@H](O)CF	0.5
OCCC[C@H](O)[C@H](O)CF	0.0

C9H17N9O4S:

isomer	enthalpy above the lowest of these (kcal/mol)
CN(CNC(=O)c1nccnn1)[C@H]1N[C@](NN)(S(N)(=O)=O)CO1	2.5
CN(CNC(=O)c1nccnn1)[C@H]1N[C@@](NN)(S(N)(=O)=O)CO1	0.0

C8H10N2O4S:

isomer	enthalpy above the lowest of these (kcal/mol)
NS(=O)(=O)[C@H](/C=N\O)Oc1ccccc1	0.4
NS(=O)(=O)[C@H](/C=N/O)Oc1ccccc1	0.0

C11H15NS:

isomer	enthalpy above the lowest of these (kcal/mol)
C=CCCN(C)/C=C\c1cccs1	4.2
C=CCCN(C)/C=C/c1cccs1	0.0